Conformers (computed, gas phase, atoms numbered as in the SMILES, hydrogens last, from a machine-learned potential, ±0.004 eV)

Cc1ccc(CC(=O)/C=C(/O)C2CCC2)cc1:

{"conformer": "1", "shape": "C4-C5-C6-C7 109°; C5-C6-C7-O8 106°; C6-C7-C9-C10 174°; C9-C10-O11-H26 177°; C9-C10-C12-C13 80°", "energy_above_the_lowest_ev": 0.000}
{"conformer": "2", "shape": "C4-C5-C6-C7 -119°; C5-C6-C7-O8 -120°; C6-C7-C9-C10 173°; C9-C10-O11-H26 -3°; C9-C10-C12-C13 -167°", "energy_above_the_lowest_ev": 0.023}
{"conformer": "3", "shape": "C4-C5-C6-C7 121°; C5-C6-C7-O8 123°; C6-C7-C9-C10 -177°; C9-C10-O11-H26 2°; C9-C10-C12-C13 177°", "energy_above_the_lowest_ev": 0.025}
{"conformer": "4", "shape": "C4-C5-C6-C7 121°; C5-C6-C7-O8 117°; C6-C7-C9-C10 179°; C9-C10-O11-H26 2°; C9-C10-C12-C13 -177°", "energy_above_the_lowest_ev": 0.027}
{"conformer": "5", "shape": "C4-C5-C6-C7 121°; C5-C6-C7-O8 120°; C6-C7-C9-C10 177°; C9-C10-O11-H26 0°; C9-C10-C12-C13 83°", "energy_above_the_lowest_ev": 0.031}

Cc1ccc(CC(=O)/C=C(\O)C2CCC2)cc1:

{"conformer": "1", "shape": "C4-C5-C6-C7 112°; C5-C6-C7-O8 107°; C6-C7-C9-C10 178°; C9-C10-O11-H26 0°; C9-C10-C12-C13 128°; hydrogen bond O11-H···O8 1.65 Å", "energy_above_the_lowest_ev": 0.000}
{"conformer": "2", "shape": "C4-C5-C6-C7 99°; C5-C6-C7-O8 152°; C6-C7-C9-C10 -177°; C9-C10-O11-H26 0°; C9-C10-C12-C13 129°; hydrogen bond O11-H···O8 1.63 Å", "energy_above_the_lowest_ev": 0.007}
{"conformer": "3", "shape": "C4-C5-C6-C7 112°; C5-C6-C7-O8 115°; C6-C7-C9-C10 -180°; C9-C10-O11-H26 0°; C9-C10-C12-C13 9°; hydrogen bond O11-H···O8 1.66 Å", "energy_above_the_lowest_ev": 0.020}
{"conformer": "4", "shape": "C4-C5-C6-C7 113°; C5-C6-C7-O8 120°; C6-C7-C9-C10 -180°; C9-C10-O11-H26 0°; C9-C10-C12-C13 12°; hydrogen bond O11-H···O8 1.66 Å", "energy_above_the_lowest_ev": 0.022}
{"conformer": "5", "shape": "C4-C5-C6-C7 109°; C5-C6-C7-O8 107°; C6-C7-C9-C10 180°; C9-C10-O11-H26 0°; C9-C10-C12-C13 133°; hydrogen bond O11-H···O8 1.64 Å", "energy_above_the_lowest_ev": 0.042}

CC(C)c1cnnc(NC(=O)N[C@@H]2CN[C@@H]3CCCCC[C@@H]32)c1:

{"conformer": "1", "shape": "C1-C2-C4-C5 79°; N7-C8-N9-C10 2°; C8-N9-C10-O11 179°; N9-C10-N12-C13 179°; C10-N12-C13-C14 -77°; hydrogen bond N12-H···N7 1.87 Å", "energy_above_the_lowest_ev": 0.000}
{"conformer": "2", "shape": "C1-C2-C4-C5 161°; N7-C8-N9-C10 2°; C8-N9-C10-O11 179°; N9-C10-N12-C13 175°; C10-N12-C13-C14 -84°; hydrogen bond N12-H···N7 1.89 Å", "energy_above_the_lowest_ev": 0.032}
{"conformer": "3", "shape": "C1-C2-C4-C5 161°; N7-C8-N9-C10 3°; C8-N9-C10-O11 176°; N9-C10-N12-C13 176°; C10-N12-C13-C14 53°; hydrogen bond N12-H···N7 1.89 Å; hydrogen bond N15-H···O11 2.09 Å", "energy_above_the_lowest_ev": 0.070}
{"conformer": "4", "shape": "C1-C2-C4-C5 -62°; N7-C8-N9-C10 176°; C8-N9-C10-O11 0°; N9-C10-N12-C13 -171°; C10-N12-C13-C14 -79°", "energy_above_the_lowest_ev": 0.171}
{"conformer": "5", "shape": "C1-C2-C4-C5 117°; N7-C8-N9-C10 163°; C8-N9-C10-O11 14°; N9-C10-N12-C13 20°; C10-N12-C13-C14 -169°", "energy_above_the_lowest_ev": 0.211}

CC(C)c1cnnc(NC(=O)N[C@@H]2CN[C@H]3CCCCC[C@H]32)c1:

{"conformer": "1", "shape": "C1-C2-C4-C5 115°; N7-C8-N9-C10 179°; C8-N9-C10-O11 1°; N9-C10-N12-C13 179°; C10-N12-C13-C14 -117°", "energy_above_the_lowest_ev": 0.000}
{"conformer": "2", "shape": "C1-C2-C4-C5 62°; N7-C8-N9-C10 -4°; C8-N9-C10-O11 -178°; N9-C10-N12-C13 -179°; C10-N12-C13-C14 61°; hydrogen bond N12-H···N7 1.90 Å", "energy_above_the_lowest_ev": 0.022}
{"conformer": "3", "shape": "C1-C2-C4-C5 -65°; N7-C8-N9-C10 174°; C8-N9-C10-O11 2°; N9-C10-N12-C13 -178°; C10-N12-C13-C14 62°", "energy_above_the_lowest_ev": 0.055}
{"conformer": "4", "shape": "C1-C2-C4-C5 99°; N7-C8-N9-C10 -162°; C8-N9-C10-O11 -5°; N9-C10-N12-C13 175°; C10-N12-C13-C14 -78°", "energy_above_the_lowest_ev": 0.103}

CC(C)CNC1C[C@@H]2CCC[C@H]2C1:

{"conformer": "1", "shape": "C1-C2-C4-N5 64°; C2-C4-N5-C6 -178°; C4-N5-C6-C7 -162°", "energy_above_the_lowest_ev": 0.000}
{"conformer": "2", "shape": "C1-C2-C4-N5 -61°; C2-C4-N5-C6 -175°; C4-N5-C6-C7 80°", "energy_above_the_lowest_ev": 0.022}
{"conformer": "3", "shape": "C1-C2-C4-N5 -66°; C2-C4-N5-C6 174°; C4-N5-C6-C7 -72°", "energy_above_the_lowest_ev": 0.024}
{"conformer": "4", "shape": "C1-C2-C4-N5 174°; C2-C4-N5-C6 -179°; C4-N5-C6-C7 68°", "energy_above_the_lowest_ev": 0.027}
{"conformer": "5", "shape": "C1-C2-C4-N5 -179°; C2-C4-N5-C6 -56°; C4-N5-C6-C7 178°", "energy_above_the_lowest_ev": 0.030}

c1ccc(CN[C@@]23CCC[C@@H]2CNCN3)cc1:

{"conformer": "1", "shape": "C3-C4-C5-N6 128°; C4-C5-N6-C7 -72°; C5-N6-C7-C8 83°; N6 on C7 axial; C8 on C7 equatorial; C10 on C11 axial", "energy_above_the_lowest_ev": 0.000}
{"conformer": "2", "shape": "C3-C4-C5-N6 -61°; C4-C5-N6-C7 -176°; C5-N6-C7-C8 57°; N6 on C7 axial; C8 on C7 equatorial; C10 on C11 axial", "energy_above_the_lowest_ev": 0.003}
{"conformer": "3", "shape": "C3-C4-C5-N6 122°; C4-C5-N6-C7 172°; C5-N6-C7-C8 49°; N6 on C7 equatorial; C8 on C7 axial; C10 on C11 equatorial", "energy_above_the_lowest_ev": 0.028}
{"conformer": "4", "shape": "C3-C4-C5-N6 117°; C4-C5-N6-C7 -57°; C5-N6-C7-C8 76°; N6 on C7 axial; C8 on C7 equatorial; C10 on C11 axial", "energy_above_the_lowest_ev": 0.034}
{"conformer": "5", "shape": "C3-C4-C5-N6 39°; C4-C5-N6-C7 98°; C5-N6-C7-C8 -170°; N6 on C7 equatorial; C8 on C7 axial; C10 on C11 equatorial", "energy_above_the_lowest_ev": 0.042}